# Acidities of C=CNNC1CC1, calculated (gas phase, 298.15 K, ±1.8 kJ/mol)

{"ion_formed": "C=C[N-]NC1CC1", "atom": "N", "deprotonation_enthalpy_kj_per_mol": 1523}
{"ion_formed": "C=CN[N-]C1CC1", "atom": "N", "deprotonation_enthalpy_kj_per_mol": 1580}